Distorted molecules, calculated positions (Å), relaxed positions (Å), forces (eV/Å, ±0.009) and work on the way back, half of force times distance (eV). Atoms in the order of the SMILES, hydrogens last

## CS(=O)(=O)[C@H]1C(=O)N[C@@H]1c1ccccc1

atom x y z x0 y0 z0 Fx Fy Fz work
C1 2.499 2.354 -1.711 2.628 2.469 -1.552 8.029 4.789 6.825 1.336
S2 1.046 1.898 -1.703 1.003 1.805 -1.675 -4.779 -10.491 -2.435 0.556
O3 0.175 2.930 -1.744 0.063 2.888 -1.673 -4.191 5.180 0.015 0.126
O4 0.975 0.837 -2.734 0.962 0.829 -2.725 -0.233 1.557 1.095 0.000
C5 0.781 0.933 -0.192 0.815 0.947 -0.133 0.738 0.121 -0.916 -0.014
C6 0.849 1.858 0.972 0.754 1.878 1.096 -3.194 0.208 3.411 0.365
O7 1.515 2.749 1.471 1.507 2.666 1.597 -0.434 -1.482 -1.455 -0.028
N8 -0.449 1.318 1.483 -0.518 1.471 1.375 2.007 0.549 -1.915 0.076
C9 -0.744 0.479 0.189 -0.672 0.620 0.189 2.984 10.931 0.554 0.878
C10 -1.076 -0.768 0.453 -0.988 -0.827 0.423 -1.647 -6.422 -8.147 0.239
C11 -1.207 -1.403 1.596 -1.092 -1.365 1.701 0.013 1.584 8.885 0.497
C12 -1.472 -2.665 1.969 -1.364 -2.721 1.868 -0.713 -2.652 -6.199 0.349
C13 -1.700 -3.657 0.708 -1.526 -3.542 0.761 2.015 20.334 3.768 1.444
C14 -1.571 -3.092 -0.423 -1.420 -3.007 -0.521 0.890 4.277 -8.781 0.679
C15 -1.270 -1.465 -0.836 -1.155 -1.654 -0.689 -1.420 -6.494 10.165 1.279
H16 2.796 3.024 -0.608 2.688 3.061 -0.641 -1.449 -1.598 -2.829 0.095
H17 2.870 3.000 -2.380 2.765 3.091 -2.434 0.249 2.402 -3.030 0.178
H18 3.256 1.688 -1.582 3.344 1.652 -1.546 1.467 -2.807 0.009 0.115
H19 1.549 0.166 -0.205 1.509 0.112 -0.082 -0.122 -0.325 0.000 0.011
H20 -1.148 1.958 1.799 -1.210 1.906 1.963 -0.334 0.415 0.447 0.036
H21 -1.497 1.056 -0.441 -1.346 1.055 -0.550 1.150 -0.729 0.532 0.058
H22 -1.099 -0.684 2.655 -0.955 -0.728 2.563 -0.017 -1.707 -3.339 0.190
H23 -1.417 -3.001 2.939 -1.450 -3.131 2.865 -0.186 -0.641 1.864 -0.024
H24 -1.743 -4.458 0.900 -1.737 -4.594 0.892 -1.462 -19.388 4.034 1.298
H25 -1.621 -3.731 -1.378 -1.542 -3.642 -1.386 -0.009 0.951 1.492 0.036
H26 -1.133 -1.323 -1.802 -1.064 -1.237 -1.684 0.646 1.440 -4.051 -0.155

Sum of the work: 9.623 eV. Energy above the relaxed shape: 9.765 eV

## CC(=O)C[C@H]1CCC=C1C(C)(C)C

atom x y z x0 y0 z0 Fx Fy Fz work
C1 -0.970 -1.539 3.790 -1.033 -1.634 3.708 0.269 -3.350 -8.819 0.512
C2 -1.067 -0.506 2.739 -1.034 -0.464 2.757 1.895 -1.931 -0.031 -0.010
O3 -1.609 0.501 2.955 -1.619 0.566 3.015 -2.626 4.185 0.811 0.173
C4 -0.362 -0.716 1.449 -0.275 -0.659 1.461 5.118 1.910 1.249 0.285
C5 -0.044 0.584 0.701 -0.082 0.631 0.664 -5.807 2.022 0.659 0.146
C6 0.958 1.461 1.394 0.978 1.516 1.339 1.434 3.565 -3.140 0.199
C7 2.385 0.987 0.656 2.307 1.052 0.721 -1.717 5.625 3.825 0.374
C8 1.827 0.683 -0.557 1.870 0.555 -0.631 -0.521 -4.426 -7.594 0.553
C9 0.448 0.407 -0.631 0.545 0.363 -0.697 5.957 -0.740 -1.113 0.342
C10 -0.257 -0.066 -1.851 -0.259 0.013 -1.929 -0.766 4.503 -0.496 0.198
C11 -0.907 1.386 -2.324 -1.032 1.267 -2.362 -7.570 -10.778 -1.432 1.142
C12 0.598 -0.385 -2.988 0.649 -0.424 -3.075 2.808 -4.951 -1.397 0.229
C13 -1.276 -1.096 -1.559 -1.270 -1.103 -1.651 -4.743 1.849 -3.849 0.156
H14 -1.350 -2.485 3.143 -1.334 -2.546 3.191 1.098 1.400 1.438 0.001
H15 -1.654 -1.479 4.427 -1.700 -1.436 4.540 -5.061 1.096 5.983 0.478
H16 -0.023 -1.732 4.016 -0.020 -1.795 4.080 3.739 -0.805 1.475 0.078
H17 -0.856 -1.366 0.821 -0.821 -1.415 0.891 -0.448 -1.978 -1.066 0.003
H18 0.814 -0.915 1.740 0.695 -1.111 1.687 -2.831 -1.092 -0.619 0.292
H19 -1.111 1.117 0.520 -1.044 1.141 0.597 1.997 -0.681 0.988 0.097
H20 0.970 1.487 2.419 0.951 1.448 2.426 -0.007 -0.570 2.551 0.020
H21 0.816 2.682 1.140 0.802 2.557 1.066 0.161 -3.335 0.243 0.198
H22 2.985 1.927 0.549 3.038 1.858 0.654 0.007 -0.873 0.512 0.057
H23 2.808 0.348 1.350 2.774 0.253 1.306 1.321 -1.887 0.560 0.055
H24 2.661 0.368 -1.506 2.562 0.386 -1.443 -2.793 1.147 2.602 0.231
H25 -0.310 2.066 -2.521 -0.342 2.072 -2.614 5.608 6.196 -1.708 0.008
H26 -1.662 1.523 -1.626 -1.693 1.618 -1.571 -1.140 1.258 1.409 0.116
H27 -1.608 0.983 -3.305 -1.643 1.046 -3.239 2.059 1.592 2.170 0.086
H28 0.185 -0.692 -3.967 0.047 -0.669 -3.951 -1.023 0.184 0.799 0.079
H29 1.331 0.273 -3.328 1.340 0.370 -3.357 0.992 1.922 0.227 0.094
H30 1.303 -1.333 -2.786 1.230 -1.305 -2.802 -1.425 1.572 -0.001 0.074
H31 -0.793 -1.977 -1.415 -0.771 -2.021 -1.339 0.976 -2.729 1.447 0.126
H32 -1.910 -1.383 -2.639 -1.836 -1.318 -2.559 1.660 1.061 2.760 0.206
H33 -2.113 -0.724 -0.882 -1.983 -0.812 -0.879 1.380 -0.964 -0.440 0.131

Sum of the work: 6.730 eV. Energy above the relaxed shape: 7.013 eV

## CC(=O)O/C=C\C=C\Cl

atom x y z x0 y0 z0 Fx Fy Fz work
C1 1.982 -0.252 -2.305 2.009 -0.316 -2.289 3.771 -6.369 2.529 0.275
C2 1.987 -0.042 -0.752 2.021 -0.098 -0.809 2.977 -0.960 -2.779 0.157
O3 3.010 0.029 -0.098 2.992 0.012 -0.115 -1.555 0.161 -0.303 0.015
O4 0.748 -0.048 -0.283 0.742 -0.041 -0.334 0.600 -0.526 -4.273 0.105
C5 0.646 0.159 0.960 0.585 0.152 1.020 -6.640 0.764 4.555 0.336
C6 -0.625 0.260 1.507 -0.643 0.217 1.542 1.494 -0.387 -1.502 -0.031
C7 -1.847 0.101 0.757 -1.867 0.097 0.777 -2.916 0.641 2.608 0.054
C8 -3.137 0.184 1.349 -3.067 0.170 1.358 5.178 -0.224 -0.699 0.180
Cl9 -4.513 0.029 0.457 -4.538 0.033 0.474 -1.551 -0.136 -0.714 0.013
H10 3.086 -0.389 -2.701 3.028 -0.346 -2.657 -2.346 0.720 0.918 0.104
H11 1.467 -1.303 -2.552 1.497 -1.249 -2.515 0.952 2.242 0.746 0.089
H12 1.452 0.434 -2.749 1.456 0.489 -2.771 -2.600 3.830 -2.550 0.128
H13 1.415 0.208 1.596 1.499 0.242 1.583 3.207 0.236 1.626 0.128
H14 -0.653 0.452 2.543 -0.712 0.370 2.611 -0.187 0.102 0.980 0.035
H15 -1.809 -0.046 -0.275 -1.795 -0.057 -0.291 0.168 -0.228 -1.494 0.014
H16 -3.169 0.292 2.413 -3.208 0.323 2.418 -0.551 0.134 0.353 0.014

Sum of the work: 1.615 eV. Energy above the relaxed shape: 1.584 eV

## C/C=N/OC(=O)CN

atom x y z x0 y0 z0 Fx Fy Fz work
C1 0.719 -2.741 -1.366 0.727 -2.740 -1.355 1.964 -0.478 1.477 0.016
C2 0.952 -1.857 -0.163 0.950 -1.848 -0.187 -0.919 -0.185 -2.153 0.026
N3 0.353 -0.736 -0.153 0.341 -0.732 -0.129 0.517 0.015 1.306 0.013
O4 0.759 -0.095 1.086 0.712 -0.065 1.067 -1.895 1.905 -0.886 0.082
C5 0.054 1.180 1.236 0.105 1.151 1.217 2.184 -1.706 -0.235 0.083
O6 0.374 1.775 2.209 0.365 1.777 2.204 -0.409 0.561 0.505 0.001
C7 -0.860 1.658 0.130 -0.848 1.618 0.131 -0.512 -1.690 0.158 0.031
N8 -1.452 2.932 0.375 -1.435 2.913 0.392 0.025 0.958 1.147 0.001
H9 0.352 -3.708 -1.057 0.332 -3.700 -1.024 -0.100 -0.324 0.094 0.001
H10 0.064 -2.315 -2.041 0.028 -2.287 -2.053 -1.426 0.969 -1.175 0.046
H11 1.672 -2.897 -1.886 1.670 -2.933 -1.865 -0.145 -0.074 0.170 0.003
H12 1.634 -2.128 0.598 1.625 -2.142 0.611 0.539 -0.317 0.814 0.005
H13 -0.322 1.621 -0.812 -0.310 1.633 -0.816 0.089 0.093 -0.039 0.001
H14 -1.631 0.861 0.048 -1.628 0.869 0.010 0.275 0.593 -0.149 0.006
H15 -1.959 2.896 1.279 -1.934 2.888 1.272 0.424 0.081 -0.880 0.008
H16 -0.695 3.613 0.542 -0.701 3.597 0.525 -0.613 -0.401 -0.151 0.006

Sum of the work: 0.328 eV. Energy above the relaxed shape: 0.339 eV

## Fc1ccc(-c2cc(-c3ccncc3)no2)cc1

atom x y z x0 y0 z0 Fx Fy Fz work
F1 -3.235 -0.519 5.448 -3.235 -0.519 5.448 0.003 0.001 -0.008 0.000
C2 -2.572 -0.523 4.284 -2.572 -0.523 4.284 0.006 0.035 0.003 0.000
C3 -2.023 0.663 3.825 -2.023 0.663 3.825 -0.020 -0.033 0.032 0.000
C4 -1.337 0.651 2.621 -1.337 0.651 2.621 0.009 0.060 0.010 0.000
C5 -1.204 -0.529 1.888 -1.204 -0.529 1.888 0.042 0.043 -0.070 0.000
C6 -0.482 -0.528 0.620 -0.482 -0.528 0.620 -0.150 -0.495 0.068 0.000
C7 0.159 0.435 -0.094 0.159 0.435 -0.094 0.151 1.700 0.443 0.000
C8 0.678 -0.126 -1.242 0.645 -0.253 -1.239 -2.128 -6.616 0.945 0.457
C9 1.419 0.275 -2.369 1.419 0.275 -2.369 0.881 1.568 -0.892 0.000
C10 1.775 1.619 -2.434 1.775 1.619 -2.434 0.307 0.201 -0.444 0.000
C11 2.508 2.068 -3.526 2.508 2.068 -3.526 0.011 0.069 0.001 0.000
N12 2.897 1.285 -4.533 2.897 1.285 -4.533 0.006 0.046 0.006 0.000
C13 2.548 -0.004 -4.461 2.548 -0.004 -4.461 -0.034 -0.028 0.074 0.000
C14 1.821 -0.555 -3.416 1.821 -0.555 -3.416 -0.095 -0.181 0.077 0.000
N15 0.319 -1.525 -1.206 0.319 -1.525 -1.206 0.752 2.921 -0.091 0.000
O16 -0.395 -1.703 -0.033 -0.395 -1.703 -0.033 0.422 0.678 -0.443 0.000
C17 -1.770 -1.709 2.378 -1.770 -1.709 2.378 -0.006 0.010 0.006 0.000
C18 -2.459 -1.710 3.583 -2.459 -1.710 3.583 0.014 -0.007 -0.019 0.000
H19 -2.137 1.564 4.408 -2.137 1.564 4.408 0.005 0.006 -0.010 0.000
H20 -0.903 1.570 2.251 -0.903 1.570 2.251 -0.009 -0.022 0.004 0.000
H21 0.270 1.474 0.153 0.270 1.474 0.153 -0.157 0.044 0.298 0.000
H22 1.493 2.313 -1.656 1.493 2.313 -1.656 -0.003 -0.011 0.004 0.000
H23 2.796 3.108 -3.595 2.796 3.108 -3.595 0.007 0.020 -0.008 0.000
H24 2.870 -0.629 -5.284 2.870 -0.629 -5.284 -0.013 0.006 0.019 0.000
H25 1.568 -1.604 -3.408 1.568 -1.604 -3.408 0.005 -0.003 -0.009 0.000
H26 -1.670 -2.624 1.814 -1.670 -2.624 1.814 -0.002 -0.005 0.004 0.000
H27 -2.903 -2.611 3.979 -2.903 -2.611 3.979 -0.001 -0.005 0.000 0.000

Sum of the work: 0.457 eV. Energy above the relaxed shape: 0.500 eV